Conformers (calculated, isolated molecules, atoms numbered as in the SMILES, hydrogens last, ±0.004 eV):

**NN[C@@H](CO)c1ccc2nnccc2c1**

| conformer | shape | relative energy (eV) |
| --- | --- | --- |
| 1 | H16-N1-N2-C3 -34°; N1-N2-C3-C4 168°; N2-C3-C4-O5 -62°; C3-C4-O5-H22 172°; N2-C3-C6-C7 -44° | 0.000 |
| 2 | H16-N1-N2-C3 -157°; N1-N2-C3-C4 169°; N2-C3-C4-O5 -58°; C3-C4-O5-H22 40°; N2-C3-C6-C7 109° | 0.042 |
| 3 | H16-N1-N2-C3 -157°; N1-N2-C3-C4 73°; N2-C3-C4-O5 54°; C3-C4-O5-H22 -49°; N2-C3-C6-C7 -45° | 0.049 |
| 4 | H16-N1-N2-C3 162°; N1-N2-C3-C4 -71°; N2-C3-C4-O5 63°; C3-C4-O5-H22 -36°; N2-C3-C6-C7 -100° | 0.066 |
| 5 | H16-N1-N2-C3 -158°; N1-N2-C3-C4 177°; N2-C3-C4-O5 61°; C3-C4-O5-H22 -174°; N2-C3-C6-C7 -54° | 0.083 |

**c1ncc2c(n1)C[C@@H](Nc1cnoc1)CC2**

| conformer | shape | relative energy (eV) |
| --- | --- | --- |
| 1 | C7-C8-N9-C10 -163°; C8-N9-C10-C11 173° | 0.000 |
| 2 | C7-C8-N9-C10 -170°; C8-N9-C10-C11 -165° | 0.015 |
| 3 | C7-C8-N9-C10 -69°; C8-N9-C10-C11 168° | 0.036 |
| 4 | C7-C8-N9-C10 -174°; C8-N9-C10-C11 57° | 0.037 |

**O=COCCc1ccncc1**

| conformer | shape | relative energy (eV) |
| --- | --- | --- |
| 1 | O1-C2-O3-C4 0°; C2-O3-C4-C5 82°; O3-C4-C5-C6 179°; C4-C5-C6-C7 84° | 0.000 |
| 2 | O1-C2-O3-C4 0°; C2-O3-C4-C5 177°; O3-C4-C5-C6 -66°; C4-C5-C6-C7 -88° | 0.020 |
| 3 | O1-C2-O3-C4 1°; C2-O3-C4-C5 177°; O3-C4-C5-C6 -65°; C4-C5-C6-C7 -77° | 0.021 |
| 4 | O1-C2-O3-C4 0°; C2-O3-C4-C5 179°; O3-C4-C5-C6 180°; C4-C5-C6-C7 82° | 0.024 |
| 5 | O1-C2-O3-C4 2°; C2-O3-C4-C5 117°; O3-C4-C5-C6 -60°; C4-C5-C6-C7 -55° | 0.045 |

**COP(=O)(OC)[C@@H](C)CS**

| conformer | shape | relative energy (eV) |
| --- | --- | --- |
| 1 | C1-O2-P3-O4 -35°; O2-P3-O5-C6 76°; O2-P3-C7-C8 61°; P3-C7-C9-S10 76°; C7-C9-S10-H23 -58° | 0.000 |
| 2 | C1-O2-P3-O4 50°; O2-P3-O5-C6 143°; O2-P3-C7-C8 58°; P3-C7-C9-S10 77°; C7-C9-S10-H23 -55° | 0.018 |
| 3 | C1-O2-P3-O4 -31°; O2-P3-O5-C6 76°; O2-P3-C7-C8 53°; P3-C7-C9-S10 168°; C7-C9-S10-H23 -71° | 0.023 |
| 4 | C1-O2-P3-O4 19°; O2-P3-O5-C6 -74°; O2-P3-C7-C8 63°; P3-C7-C9-S10 172°; C7-C9-S10-H23 77° | 0.024 |
| 5 | C1-O2-P3-O4 -31°; O2-P3-O5-C6 74°; O2-P3-C7-C8 -70°; P3-C7-C9-S10 -74°; C7-C9-S10-H23 66° | 0.046 |